# Computed tautomers (gas phase, 298.15 K, ±1.7 kJ/mol)

tautomer A	tautomer B	ΔH (A to B) (kJ/mol)	ΔG (A to B) (kJ/mol)	B at equilibrium (%)
CS(=O)(=O)c1ccn[nH]1	CS(=O)(=O)c1cc[nH]n1	1	1	41